# Enthalpies of isomers (calculated, isolated molecules, 298.15 K, ±0.2 kcal/mol)

## C5H11ClSi

| isomer | ΔH relative to the lowest isomer listed (kcal/mol) |
| --- | --- |
| [SiH3][C@@H]1CC[C@@H]1CCl | 0.8 |
| [SiH3][C@@H]1CC[C@H]1CCl | 0.0 |

## C7H10N2O4

| isomer | ΔH relative to the lowest isomer listed (kcal/mol) |
| --- | --- |
| CC(=O)N[C@@H]1NC(=O)[C@@H]1OC(C)=O | 1.1 |
| CC(=O)N[C@@H]1NC(=O)[C@H]1OC(C)=O | 0.0 |

## C13H21N5OS

| isomer | ΔH relative to the lowest isomer listed (kcal/mol) |
| --- | --- |
| C1CCC(C[C@@H](Cc2nnno2)/N=N/[C@@H]2CCCS2)C1 | 0.0 |
| C1CCC(C[C@@H](Cc2nnno2)/N=N/[C@H]2CCCS2)C1 | 1.2 |

## C8H16N2OS

| isomer | ΔH relative to the lowest isomer listed (kcal/mol) |
| --- | --- |
| CS[C@@H]1N[C@@H]2OCCCC[C@@]21N | 0.7 |
| CS[C@@H]1N[C@@H]2OCCCC[C@]21N | 4.8 |
| CS[C@@H]1N[C@H]2OCCCC[C@]21N | 0.0 |
| CS[C@@H]1N[C@H]2OCCCC[C@@]21N | 5.2 |